Computed proton affinities (isolated molecules, 298.15 K, machine-learned potential, ±0.5 kcal/mol)

CC(=O)Nc1cc2c(Cl)noc2c(C(=CC#N)S(N)(=O)=O)c1C=O

ion formed                                           atom  proton affinity (kcal/mol)
CC(=[OH+])Nc1cc2c(Cl)noc2c(C(=CC#N)S(N)(=O)=O)c1C=O  O     208.9
CC(=O)Nc1cc2c(Cl)[nH+]oc2c(C(=CC#N)S(N)(=O)=O)c1C=O  N     200.0
CC(=O)Nc1cc2c(Cl)noc2c(C(=CC#N)S(N)(=O)=[OH+])c1C=O  O     189.5
CC(=O)Nc1cc2c(Cl)noc2c(C(=CC#[NH+])S(N)(=O)=O)c1C=O  N     187.2

NC(=O)CN=CCC=O

ion formed          atom  proton affinity (kcal/mol)
NC(=O)C[NH+]=CCC=O  N     224.9
NC(=[OH+])CN=CCC=O  O     219.1

COC(=O)CC(C)(C)c1ccccc1

ion formed                   atom  proton affinity (kcal/mol)
COC(=[OH+])CC(C)(C)c1ccccc1  O     203.1
C[OH+]C(=O)CC(C)(C)c1ccccc1  O     193.8

CCc1cccc(CCN)c1

ion formed            atom  proton affinity (kcal/mol)
CCc1cccc(CC[NH3+])c1  N     224.7

CC(=O)CNS(=O)(=O)COC(C)=O

ion formed                     atom  proton affinity (kcal/mol)
CC(=O)OCS(=O)(=O)NCC(C)=[OH+]  O     203.4
CC(=O)CNS(=O)(=O)COC(C)=[OH+]  O     202.0
CC(=O)CNS(=O)(=[OH+])COC(C)=O  O     200.4

C=CCC(=O)Br

ion formed       atom  proton affinity (kcal/mol)
C=CCC(=[OH+])Br  O     182.1

Nc1ccc(O)o1

ion formed        atom  proton affinity (kcal/mol)
[NH3+]c1ccc(O)o1  N     205.0
Nc1ccc([OH2+])o1  O     173.2

COc1ccc(C=C(C2CC2)S(C)=O)cc1

ion formed                        atom  proton affinity (kcal/mol)
COc1ccc(C=C(C2CC2)S(C)=[OH+])cc1  O     220.5
C[OH+]c1ccc(C=C(C2CC2)S(C)=O)cc1  O     187.4